Reaction enthalpies from bond strengths, calculated (isolated molecules, 298.15 K, bond dissociation enthalpies in kJ/mol, from a machine-learned potential, ±2 kJ/mol):

CN=CCS(C)(=O)=O + OO -> CN=CO + CS(=O)(=O)CO: ΔH -254 kJ/mol
  broken: C-C in CN=CCS(C)(=O)=O 389, O-O in OO 210
  formed: C-O in CN=CO 447, C-O in CS(=O)(=O)CO 406

Cc1nc(C(C)C)c[nH]1 + Cl -> Cc1nc(C(C)Cl)c[nH]1 + C: ΔH 9 kJ/mol
  broken: C-C in Cc1nc(C(C)C)c[nH]1 325, Cl-H in Cl 431
  formed: C-Cl in Cc1nc(C(C)Cl)c[nH]1 309, C-H in C 438